# Geometry, computed (isolated molecules, Å, at the energy minimum)

12
C5H4O3
C 0.673 -0.725 0.914
O 1.118 -1.825 1.026
H -0.891 -1.820 -1.221
C -0.065 -0.132 -0.240
H -0.895 -0.333 -2.192
H 0.606 -1.239 -1.916
C -0.366 1.125 0.096
C -0.334 -0.918 -1.468
O 0.779 0.229 1.903
H -0.895 1.874 -0.468
C 0.160 1.389 1.453
O 0.111 2.376 2.114
SMILES: CC1=CC(=O)OC1=O

12
C4H6FN
H 1.121 0.223 1.830
C 0.516 0.091 -0.160
H -0.567 1.999 -1.532
C 0.413 -0.185 1.116
H -0.184 1.345 -3.004
C 0.651 0.385 -1.432
H -1.290 -1.459 0.879
C -0.669 -1.053 1.674
N 0.144 1.530 -2.069
F -0.106 -2.117 2.371
H 1.260 -0.253 -2.059
H -1.289 -0.505 2.384
SMILES: NC=C=CCF

42
C14H21BrN2O3S
C -0.856 -3.370 3.520
O 0.481 -3.014 -1.559
H -0.610 -3.134 0.842
H -0.755 -4.425 3.249
C -0.971 1.589 -1.931
H 0.122 4.033 -1.245
N -1.871 2.299 -1.019
C 0.668 1.758 -3.811
O 2.145 -1.151 -1.578
H -2.709 2.682 -1.429
O -0.670 -3.190 4.912
H 0.038 1.116 -4.426
C 2.083 -1.118 1.319
H 1.398 1.121 -3.309
H -1.853 -3.039 3.214
H 1.210 2.435 -4.469
C 1.090 -1.841 0.668
H -2.518 2.135 0.957
C -2.018 1.598 0.163
Br -3.327 -0.038 -0.018
H 1.505 2.954 -1.469
H -0.889 3.151 -3.356
C -0.161 2.547 -2.803
C 2.112 -1.128 2.709
H -1.333 -3.706 5.371
N -0.264 -0.701 -1.384
C 0.709 3.494 -1.986
H 2.880 -0.577 3.232
H -0.648 0.174 1.101
H 0.930 0.931 -1.077
H 2.813 -0.573 0.740
C 1.163 -1.845 3.431
C 0.176 -2.573 2.771
H -1.544 0.924 -2.587
C -0.646 1.027 0.429
H 1.184 -1.850 4.510
C -0.127 0.696 -0.986
H 1.189 4.220 -2.640
H -0.036 1.820 0.867
S 0.947 -1.752 -1.088
C 0.144 -2.571 1.379
H -1.179 -1.106 -1.215
SMILES: CC(C)[C@@H]1N[C@@H](Br)C[C@H]1NS(=O)(=O)c1cccc(CO)c1

42
C14H21BrN2O3S
C -2.269 0.270 2.651
C -3.427 -0.444 2.359
H -1.016 -1.296 0.326
O -3.883 -0.965 -1.895
O 0.054 2.020 3.318
C 0.614 -2.183 -0.825
S -0.097 1.748 1.927
H -4.991 0.604 -1.310
O 0.090 2.749 0.930
H 4.619 0.565 -2.477
C 3.102 1.751 -0.578
H 2.182 2.211 -0.227
C 4.183 -0.150 -1.781
C 0.057 -1.451 0.367
H 3.775 1.655 0.277
H 0.429 0.535 -0.380
H 4.063 -1.089 -2.323
H 3.568 2.426 -1.295
H 0.351 -3.219 -0.985
H -3.906 -1.028 3.132
Br -0.406 -1.361 -2.516
C 0.881 -0.155 0.333
H 0.305 -2.026 1.264
H -4.842 -0.998 0.843
H 1.090 -0.051 2.418
C -3.372 0.355 0.071
C 2.869 0.390 -1.225
H 2.957 -0.721 0.607
H -3.410 1.060 -1.947
C -2.230 1.088 0.367
C -1.677 1.023 1.645
H 4.901 -0.312 -0.975
C -3.937 0.332 -1.326
H -1.830 0.252 3.638
H 2.155 0.500 -2.048
C -3.962 -0.415 1.077
H 2.530 -2.235 -1.565
N 1.955 -1.903 -0.810
H -2.956 -1.180 -2.053
N 0.977 0.544 1.607
H -1.751 1.693 -0.392
C 2.256 -0.589 -0.225
SMILES: CC(C)[C@@H]1N[C@H](Br)C[C@H]1NS(=O)(=O)c1cccc(CO)c1

26
C8H14O3S
S -0.435 -0.802 -2.728
O -0.634 0.502 -3.410
C -0.461 1.777 0.069
H 1.436 0.723 -1.572
H 0.858 -1.590 3.351
C -0.285 -0.440 -0.957
H 1.686 1.852 0.568
H -1.944 0.949 -1.287
C -2.043 -1.599 -2.665
H -0.286 2.506 -0.722
O 2.886 0.209 1.893
H -0.404 -1.395 -0.445
H -2.774 -0.910 -2.247
C -1.306 0.613 -0.471
H -1.972 -2.508 -2.070
O 0.659 0.441 1.677
H -2.309 -1.844 -3.690
C 0.870 1.148 0.433
C 1.427 -0.691 3.583
H -1.933 0.188 0.309
H 1.864 -0.583 -0.459
H -0.919 2.285 0.915
C 1.772 0.023 2.310
H 0.802 -0.056 4.205
C 1.106 0.159 -0.696
H 2.339 -0.955 4.106
SMILES: CC(=O)O[C@@H]1CC[C@@H]([S@@](C)=O)C1

26
C8H14O3S
S -0.431 1.943 -2.211
H -2.426 -0.539 -0.817
H 0.472 1.038 0.975
H 1.308 -3.493 2.349
O -1.877 2.109 -1.911
H 0.308 -1.503 -1.744
H 1.244 0.582 -1.268
H 2.508 -2.419 1.648
C 0.159 0.580 -1.167
C 0.685 -1.465 2.205
H -1.751 -2.170 -0.627
H 2.192 -2.362 3.402
C -0.896 -0.631 0.654
C -0.313 0.727 0.291
O 0.160 -1.568 0.971
C -0.462 -0.735 -1.692
H 1.496 3.121 -1.425
C 0.420 3.279 -1.364
H 0.085 3.320 -0.330
H -0.890 -0.622 -2.688
H 0.148 4.197 -1.878
C 1.748 -2.501 2.422
H -1.581 -0.586 1.497
C -1.512 -1.109 -0.645
H -1.127 1.455 0.335
O 0.332 -0.647 3.016
SMILES: CC(=O)O[C@@H]1CC[C@@H]([S@](C)=O)C1